## Calculated effects of one substituent (gas phase, 298.15 K, ±0.5 kcal/mol)

### Deprotonation enthalpy

substituent: molecule | product | deprotonation enthalpy (kcal/mol)
carboxy: COC(O)C(=O)OCC(=O)O | CO[C-](O)C(=O)OCC(=O)O | 350.6
methylsulfonyl: COC(O)C(=O)OCS(C)(=O)=O | CO[C-](O)C(=O)OCS(C)(=O)=O | 356.6
nitro: COC(O)C(=O)OC[N+](=O)[O-] | CO[C-](O)C(=O)OC[N+](=O)[O-] | 358.5
bromo: COC(O)C(=O)OCBr | CO[C-](O)C(=O)OCBr | 359.7
carbamoyl: COC(O)C(=O)OCC(N)=O | CO[C-](O)C(=O)OCC(N)=O | 361.3
cyano: COC(O)C(=O)OCC#N | CO[C-](O)C(=O)OCC#N | 362.4
chloro: COC(O)C(=O)OCCl | CO[C-](O)C(=O)OCCl | 362.9
hydroxymethyl: COC(O)C(=O)OCCO | CO[C-](O)C(=O)OCCO | 363.4
acetamido: COC(O)C(=O)OCNC(C)=O | CO[C-](O)C(=O)OCNC(C)=O | 364.2
trifluoromethyl: COC(O)C(=O)OCC(F)(F)F | CO[C-](O)C(=O)OCC(F)(F)F | 365.2
formyl: COC(O)C(=O)OCC=O | CO[C-](O)C(=O)OCC=O | 365.2
hydroxy: COC(O)C(=O)OCO | CO[C-](O)C(=O)OCO | 365.7
fluoro: COC(O)C(=O)OCF | CO[C-](O)C(=O)OCF | 365.9
acetyl: COC(O)C(=O)OCC(C)=O | CO[C-](O)C(=O)OCC(C)=O | 365.9
acetoxy: COC(O)C(=O)OCOC(C)=O | CO[C-](O)C(=O)OCOC(C)=O | 366.7
mercapto: COC(O)C(=O)OCS | CO[C-](O)C(=O)OCS | 367.4
methylthio: COC(O)C(=O)OCSC | CO[C-](O)C(=O)OCSC | 368.2
aminomethyl: COC(O)C(=O)OCCN | CO[C-](O)C(=O)OCCN | 370.9
phenyl: COC(O)C(=O)OCc1ccccc1 | CO[C-](O)C(=O)OCc1ccccc1 | 370.9
methoxy: COCOC(=O)C(O)OC | COCOC(=O)[C-](O)OC | 371.1
ethynyl: C#CCOC(=O)C(O)OC | C#CCOC(=O)[C-](O)OC | 372.7
dimethylamino: COC(O)C(=O)OCN(C)C | CO[C-](O)C(=O)OCN(C)C | 372.8
benzyl: COC(O)C(=O)OCCc1ccccc1 | CO[C-](O)C(=O)OCCc1ccccc1 | 372.9
methoxycarbonyl: COC(=O)COC(=O)C(O)OC | COC(=O)COC(=O)[C-](O)OC | 373.1
tert-butyl: COC(O)C(=O)OCC(C)(C)C | CO[C-](O)C(=O)OCC(C)(C)C | 374.0
vinyl: C=CCOC(=O)C(O)OC | C=CCOC(=O)[C-](O)OC | 374.0
cyclopropyl: COC(O)C(=O)OCC1CC1 | CO[C-](O)C(=O)OCC1CC1 | 374.3
amino: COC(O)C(=O)OCN | CO[C-](O)C(=O)OCN | 374.8
isopropyl: COC(O)C(=O)OCC(C)C | CO[C-](O)C(=O)OCC(C)C | 375.5
ethyl: CCCOC(=O)C(O)OC | CCCOC(=O)[C-](O)OC | 375.5
methyl: CCOC(=O)C(O)OC | CCOC(=O)[C-](O)OC | 376.2
H: COC(=O)C(O)OC | COC(=O)[C-](O)OC | 377.0

carboxy: NCS(=O)(=O)NCC(=O)O | N[CH-]S(=O)(=O)NCC(=O)O | 354.2
methylsulfonyl: CS(=O)(=O)CNS(=O)(=O)CN | CS(=O)(=O)CNS(=O)(=O)[CH-]N | 357.1
carbamoyl: NCS(=O)(=O)NCC(N)=O | N[CH-]S(=O)(=O)NCC(N)=O | 359.0
nitro: NCS(=O)(=O)NC[N+](=O)[O-] | N[CH-]S(=O)(=O)NC[N+](=O)[O-] | 359.3
cyano: N#CCNS(=O)(=O)CN | N#CCNS(=O)(=O)[CH-]N | 359.7
trifluoromethyl: NCS(=O)(=O)NCC(F)(F)F | N[CH-]S(=O)(=O)NCC(F)(F)F | 362.6
acetamido: CC(=O)NCNS(=O)(=O)CN | CC(=O)NCNS(=O)(=O)[CH-]N | 363.4
hydroxy: NCS(=O)(=O)NCO | N[CH-]S(=O)(=O)NCO | 363.5
formyl: NCS(=O)(=O)NCC=O | N[CH-]S(=O)(=O)NCC=O | 364.1
hydroxymethyl: NCS(=O)(=O)NCCO | N[CH-]S(=O)(=O)NCCO | 364.1
acetoxy: CC(=O)OCNS(=O)(=O)CN | CC(=O)OCNS(=O)(=O)[CH-]N | 364.5
chloro: NCS(=O)(=O)NCCl | N[CH-]S(=O)(=O)NCCl | 365.0
methylthio: CSCNS(=O)(=O)CN | CSCNS(=O)(=O)[CH-]N | 365.7
ethynyl: C#CCNS(=O)(=O)CN | C#CCNS(=O)(=O)[CH-]N | 365.9
mercapto: NCS(=O)(=O)NCS | N[CH-]S(=O)(=O)NCS | 366.3
fluoro: NCS(=O)(=O)NCF | N[CH-]S(=O)(=O)NCF | 366.5
methoxycarbonyl: COC(=O)CNS(=O)(=O)CN | COC(=O)CNS(=O)(=O)[CH-]N | 368.1
phenyl: NCS(=O)(=O)NCc1ccccc1 | N[CH-]S(=O)(=O)NCc1ccccc1 | 368.3
vinyl: C=CCNS(=O)(=O)CN | C=CCNS(=O)(=O)[CH-]N | 368.6
aminomethyl: NCCNS(=O)(=O)CN | N[CH-]S(=O)(=O)NCCN | 369.2
tert-butyl: CC(C)(C)CNS(=O)(=O)CN | CC(C)(C)CNS(=O)(=O)[CH-]N | 369.6
methoxy: COCNS(=O)(=O)CN | COCNS(=O)(=O)[CH-]N | 369.6
isopropyl: CC(C)CNS(=O)(=O)CN | CC(C)CNS(=O)(=O)[CH-]N | 370.3
amino: NCNS(=O)(=O)CN | N[CH-]S(=O)(=O)NCN | 370.4
H: CNS(=O)(=O)CN | CNS(=O)(=O)[CH-]N | 370.4
benzyl: NCS(=O)(=O)NCCc1ccccc1 | N[CH-]S(=O)(=O)NCCc1ccccc1 | 370.4
dimethylamino: CN(C)CNS(=O)(=O)CN | CN(C)CNS(=O)(=O)[CH-]N | 370.5
cyclopropyl: NCS(=O)(=O)NCC1CC1 | N[CH-]S(=O)(=O)NCC1CC1 | 370.6
methyl: CCNS(=O)(=O)CN | CCNS(=O)(=O)[CH-]N | 371.2
ethyl: CCCNS(=O)(=O)CN | CCCNS(=O)(=O)[CH-]N | 371.2

### Esterification with methanol with CO

substituent: molecule | product | reaction enthalpy (kcal/mol)
cyanomethyl: N#CCN(CC#N)C(=O)O | COC(=O)N(CC#N)CC#N + O | -5.1
acetoxy: CC(=O)ON(CC#N)C(=O)O | COC(=O)N(CC#N)OC(C)=O + O | -5.1
propynyl: CC#CN(CC#N)C(=O)O | CC#CN(CC#N)C(=O)OC + O | -5.0
trimethylsilyl: C[Si](C)(C)N(CC#N)C(=O)O | COC(=O)N(CC#N)[Si](C)(C)C + O | -4.8
H: N#CCNC(=O)O | COC(=O)NCC#N + O | -4.6
cyclobutyl: N#CCN(C(=O)O)C1CCC1 | COC(=O)N(CC#N)C1CCC1 + O | -4.6
tert-butyl: CC(C)(C)N(CC#N)C(=O)O | COC(=O)N(CC#N)C(C)(C)C + O | -4.5